Computed enthalpies of isomers (gas phase, 298.15 K)

C10H17Cl (±0.5 kcal/mol):

isomer	enthalpy above the lowest of these (kcal/mol)
C#CCCC[C@@H](Cl)C(C)(C)C	29.1
CC(C)(C)[C@@H]1C[C@H]1/C=C/CCl	23.6
C=C(C)[C@H]1CC[C@H](CCl)CC1	0.0

C8H12N2OS (±0.2 kcal/mol):

isomer	enthalpy above the lowest of these (kcal/mol)
C[C@@H]1N[C@@]2(O)CSC[C@H](C#N)[C@H]12	10.3
C[C@@H]1N[C@]2(O)CSC[C@@H](C#N)[C@@H]12	7.9
C[C@@H]1N[C@]2(O)CSC[C@@H](C#N)[C@H]12	3.2
C[C@@H]1N[C@@]2(O)CSC[C@@H](C#N)[C@@H]12	0.0

C10H19NO2S (±0.6 kcal/mol):

isomer	enthalpy above the lowest of these (kcal/mol)
CC(C)(C)C1(NS(=O)(=O)C2CC2)CC1	56.9
OCCON[C@@]1(S)CC[C@@H]2CCC[C@@H]21	55.7
OCN(O)[C@@H]1CCC[C@H]2CCSC[C@@H]21	46.3
CO[C@@]12CCOCCC[C@@H]1CNCS2	46.0
C1CC(CO[C@@H]2CCOCS2)CCN1	40.8
O=S(=O)(NC1CC1)C1CCCCCC1	39.6
CC(=O)[C@@H]1C[C@@H](OC(C)(C)C)SN1C	32.2
COC(=O)[C@@H]1CSCCN(C(C)C)C1	24.0
CS(=O)(=O)[C@@H]1CCCN[C@H]2CCC[C@H]21	23.5
CS(=O)(=O)[C@@]12CCCCN[C@@H]1CCC2	22.8
NS(=O)(=O)[C@@H]1CCC[C@@H]2CCCC[C@H]21	0.6
CS[C@@H]1[C@H](CCO)CCC[C@@H]1C(N)=O	0.0

C9H15NO (±0.2 kcal/mol):

isomer	enthalpy above the lowest of these (kcal/mol)
CN(C)CC(=O)/C=C\C1CC1	1.2
CN(C)CC(=O)/C=C/C1CC1	0.0

C4H4BrClO2 (±0.4 kcal/mol):

isomer	enthalpy above the lowest of these (kcal/mol)
O=C(CCl)C(=O)CBr	22.2
O=C(/C=C(\O)Br)CCl	15.9
O=C1OC[C@@H](Cl)[C@@H]1Br	6.0
O=C1O[C@@H](Br)C[C@@H]1Cl	5.0
O=C1O[C@@H](Cl)C[C@@H]1Br	4.1
O=C(Cl)CCC(=O)Br	0.0

C6H9FO2 (±0.19 kcal/mol):

isomer	enthalpy above the lowest of these (kcal/mol)
C=CO[C@@H](O)/C=C\CF	2.0
C=CO[C@@H](O)/C=C/CF	0.0